Dissociation curves of N[C@@H]1CC(=O)N1 and CO, O···H (calculated, gas phase, molecules kept rigid in the shapes that they have in contact, zero with the same shapes far apart, from a machine-learned potential, ±0.4 kJ/mol)

distance (Å)	energy (kJ/mol)
1.50	-18
1.70	-39
1.90	-44
2.10	-41
2.30	-36
2.60	-28
2.90	-21
3.40	-13
3.90	-8
4.90	-4
5.90	-2
7.90	-1